# Isomers (calculated, gas phase, 298.15 K)

## C4H5FO2 (±0.7 kJ/mol)

isomer	relative enthalpy (kJ/mol)
O=C(O)[C@@H]1C[C@@H]1F	11
O=C(O)[C@@H]1C[C@H]1F	0

## C10H8N10O3 (±4 kJ/mol)

isomer	relative enthalpy (kJ/mol)
NNc1cc([N+](=O)[O-])cc2nnc(/N=N/Cc3nnon3)cc12	381
CCc1nnc(NO)c(NC(=O)N(C#N)c2noc(C#N)n2)n1	0

## C12H17N5OS (±1.2 kJ/mol)

isomer	relative enthalpy (kJ/mol)
O=C(N[C@@H]1CC[C@@H]2CNCS[C@H]2C1)c1ccnnn1	12
O=C(N[C@@H]1CC[C@@H]2CNCS[C@@H]2C1)c1ccnnn1	10
O=C(N[C@@H]1CC[C@H]2CNCS[C@H]2C1)c1ccnnn1	6
O=C(N[C@@H]1CC[C@H]2CNCS[C@@H]2C1)c1ccnnn1	0

## C6H13NS (±0.8 kJ/mol)

isomer	relative enthalpy (kJ/mol)
CS/C=C/CN(C)C	1
CS/C=C\CN(C)C	0

## C12H19NO2 (±3 kJ/mol)

isomer	relative enthalpy (kJ/mol)
C#C[C@@H]1CC[C@@H](N(C)C)C[C@@H]1OC(C)=O	266
C=C[C@@H]1C[C@@](C=O)(C(C)=O)CCCN1C	243
COCC[C@@H](CN)c1ccc(OC)cc1	210
COC(Cc1ccncc1)(OC)C(C)C	188
COC(CN)(CCc1ccccc1)OC	185
CO[C@@](O)(Cc1ccccc1)CN(C)C	172
CO[C@@](O)(CCc1ccccc1)N(C)C	169
CC(C)COCOCc1ccc(N)cc1	161
CO[C@@](O)(Cc1ccncc1)C(C)(C)C	137
CC(C)(C)[C@@H]1C(=O)NC(=O)[C@H]1C1CCC1	57
CC(=O)NC(=O)[C@]1(C)C[C@H]2CCC[C@H]2C1	0

## C10H15NO (±0.9 kJ/mol)

isomer	relative enthalpy (kJ/mol)
C=CC[C@@H]1NC(=O)[C@@H]1C1CCC1	4
C=CC[C@@H]1NC(=O)[C@H]1C1CCC1	0